Conformers (computed, gas phase, atoms numbered as in the SMILES, hydrogens last, ±0.4 kJ/mol):

**Cc1ccc([C@H]2CC[C@H](N(C)C)C2)cc1**

conformer: shape, relative energy (kJ/mol)
- 1: C4-C5-C6-C7 118°; C8-C9-N10-C11 58°, 0.00
- 2: C4-C5-C6-C7 114°; C8-C9-N10-C11 58°, 0.10
- 3: C4-C5-C6-C7 -52°; C8-C9-N10-C11 179°, 5.74
- 4: C4-C5-C6-C7 -61°; C8-C9-N10-C11 -70°, 6.24
- 5: C4-C5-C6-C7 -58°; C8-C9-N10-C11 65°, 6.63

**Cc1ccc([C@H]2CC[C@H]([N+](=O)[O-])C2)cc1**

- 1: C4-C5-C6-C7 -55°; C8-C9-N10-O11 116°, 0.00
- 2: C4-C5-C6-C7 -58°; C8-C9-N10-O11 -18°, 1.28
- 3: C4-C5-C6-C7 -98°; C8-C9-N10-O11 -53°, 2.51
- 4: C4-C5-C6-C7 130°; C8-C9-N10-O11 -97°, 2.66
- 5: C4-C5-C6-C7 -130°; C8-C9-N10-O11 129°, 4.16

**Cc1ccc([C@H]2CC[C@H](c3ccco3)C2)cc1**

- 1: C4-C5-C6-C7 126°; C8-C9-C10-C11 4°, 0.00
- 2: C4-C5-C6-C7 113°; C8-C9-C10-C11 124°, 0.26
- 3: C4-C5-C6-C7 -49°; C8-C9-C10-C11 -116°, 0.84
- 4: C4-C5-C6-C7 -167°; C8-C9-C10-C11 116°, 2.63
- 5: C4-C5-C6-C7 -52°; C8-C9-C10-C11 130°, 3.46

**Cc1ccc([C@H]2CC[C@@H](c3ccco3)C2)cc1**

- 1: C4-C5-C6-C7 -59°; C8-C9-C10-C11 -121°, 0.00
- 2: C4-C5-C6-C7 -57°; C8-C9-C10-C11 -122°, 0.03
- 3: C4-C5-C6-C7 120°; C8-C9-C10-C11 -121°, 0.05
- 4: C4-C5-C6-C7 -60°; C8-C9-C10-C11 -119°, 0.64
- 5: C4-C5-C6-C7 -55°; C8-C9-C10-C11 115°, 1.37

**Cc1ccc([C@H]2CC[C@@H](c3cccs3)C2)cc1**

- 1: C4-C5-C6-C7 -58°; C8-C9-C10-C11 -123°, 0.00
- 2: C4-C5-C6-C7 -52°; C8-C9-C10-C11 -126°, 0.09
- 3: C4-C5-C6-C7 -57°; C8-C9-C10-C11 -120°, 0.15
- 4: C4-C5-C6-C7 -54°; C8-C9-C10-C11 124°, 0.61
- 5: C4-C5-C6-C7 -66°; C8-C9-C10-C11 -116°, 1.38

**Cl[C@H]1CC[C@H](Cc2ccccc2)C1**

- 1: C4-C5-C6-C7 179°; C5-C6-C7-C8 -74°, 0.00
- 2: C4-C5-C6-C7 -64°; C5-C6-C7-C8 -89°, 2.27
- 3: C4-C5-C6-C7 62°; C5-C6-C7-C8 -101°, 3.77
- 4: C4-C5-C6-C7 177°; C5-C6-C7-C8 103°, 4.60
- 5: C4-C5-C6-C7 -62°; C5-C6-C7-C8 92°, 4.69